**Computed vibrations (isolated molecules, harmonic)**

CCCc1ccc(C(C)(C)[C@@H](S)CCO)c(N(C)CC(C)(C)C)c1, C21H37NOS:

Harmonic vibrations (cm^-1): 18, 22, 30, 31, 46, 56, 69, 75, 89, 102, 111, 139, 153, 168, 191, 198, 210, 222, 226, 238, 244, 253, 261, 266, 273, 287, 293, 297, 301, 310, 321, 329, 346, 364, 378, 386, 408, 419, 421, 438, 462, 480, 492, 498, 539, 574, 583, 612, 660, 697, 715, 747, 754, 769, 793, 822, 843, 860, 878, 887, 892, 898, 919, 937, 950, 953, 956, 959, 962, 968, 977, 987, 1012, 1022, 1046, 1051, 1064, 1069, 1088, 1094, 1104, 1122, 1124, 1135, 1144, 1154, 1182, 1197, 1209, 1213, 1226, 1237, 1250, 1251, 1255, 1263, 1285, 1293, 1300, 1304, 1312, 1324, 1329, 1334, 1362, 1386, 1388, 1391, 1398, 1401, 1404, 1405, 1417, 1422, 1434, 1442, 1446, 1455, 1470, 1485, 1488, 1490, 1490, 1491, 1491, 1494, 1500, 1501, 1507, 1511, 1512, 1516, 1516, 1517, 1520, 1523, 1525, 1539, 1607, 1656, 2707, 2926, 2958, 2988, 3022, 3024, 3030, 3033, 3034, 3035, 3038, 3038, 3049, 3055, 3057, 3059, 3081, 3085, 3089, 3092, 3096, 3099, 3103, 3108, 3108, 3109, 3114, 3116, 3120, 3122, 3126, 3138, 3168, 3169, 3200, 3203, 3772
Zero-point energy: 1431.8 kJ/mol
Entropy at 298.15 K (vibrations below 60 cm^-1 counted as 60): 758.3 J/(mol K)
Rotational constants (GHz): 0.216, 0.159, 0.123

O=C(CF)CC(F)(F)F, C4H4F4O:

Harmonic vibrations (cm^-1): 47, 61, 105, 137, 197, 327, 353, 453, 491, 505, 545, 553, 698, 835, 864, 877, 1014, 1090, 1134, 1155, 1226, 1265, 1303, 1317, 1385, 1424, 1452, 1484, 1800, 3075, 3082, 3128, 3135
Zero-point energy: 218.4 kJ/mol
Entropy at 298.15 K (vibrations below 60 cm^-1 counted as 60): 394.4 J/(mol K)
Rotational constants (GHz): 2.893, 0.969, 0.840

C[C@@](CF)(CCl)Cc1nnns1, C6H9ClFN3S:

Harmonic vibrations (cm^-1): 32, 65, 87, 96, 162, 173, 225, 234, 275, 301, 315, 345, 363, 457, 532, 582, 626, 668, 712, 738, 758, 802, 879, 912, 934, 946, 990, 1016, 1050, 1077, 1131, 1155, 1214, 1253, 1257, 1277, 1287, 1311, 1358, 1376, 1414, 1433, 1465, 1485, 1489, 1498, 1510, 1518, 3046, 3055, 3064, 3093, 3113, 3119, 3125, 3137, 3160
Zero-point energy: 410.9 kJ/mol
Entropy at 298.15 K (vibrations below 60 cm^-1 counted as 60): 459.1 J/(mol K)
Rotational constants (GHz): 1.257, 0.488, 0.388

N#Cc1cc(N)ccc1S(=O)(=O)[C@@H]1C[C@@H]2C[C@H]3CCCC[C@]32CO1, C18H22N2O3S:

Harmonic vibrations (cm^-1): 22, 29, 36, 61, 90, 116, 133, 137, 146, 166, 179, 186, 224, 235, 262, 280, 314, 326, 334, 341, 367, 377, 383, 395, 401, 417, 447, 469, 480, 490, 515, 519, 550, 572, 593, 601, 631, 634, 658, 686, 726, 730, 735, 791, 801, 842, 847, 858, 884, 887, 898, 918, 936, 958, 980, 982, 985, 988, 1010, 1025, 1039, 1066, 1073, 1076, 1096, 1112, 1124, 1131, 1155, 1164, 1174, 1181, 1191, 1196, 1208, 1228, 1239, 1261, 1269, 1273, 1278, 1296, 1306, 1312, 1334, 1340, 1342, 1346, 1359, 1363, 1371, 1378, 1384, 1387, 1396, 1401, 1407, 1468, 1484, 1487, 1492, 1497, 1498, 1509, 1523, 1526, 1620, 1645, 1672, 2281, 3010, 3014, 3017, 3023, 3045, 3045, 3052, 3057, 3061, 3062, 3066, 3078, 3079, 3080, 3106, 3114, 3119, 3184, 3193, 3217, 3587, 3696
Zero-point energy: 1001.5 kJ/mol
Entropy at 298.15 K (vibrations below 60 cm^-1 counted as 60): 623.5 J/(mol K)
Rotational constants (GHz): 0.471, 0.123, 0.115